Geometry and vibrations, calculated (gas phase, Å, at the energy minimum)

**C#CCOC(=O)[C@@]12CCC[C@@H]1CC[C@H]2F, C12H15FO2**

30
C#CCOC(=O)[C@@]12CCC[C@@H]1CC[C@H]2F C12H15FO2
C 0.21 0.99 -2.25
C 2.74 0.02 -0.44
H 2.67 1.87 -1.62
H -5.16 -1.39 1.51
H -0.14 1.88 -2.75
H 3.75 -0.02 -0.03
C -0.62 0.24 1.11
H 0.18 2.13 -0.41
H 0.55 -1.59 -1.47
C -1.75 -0.77 2.89
C 1.72 -0.51 0.54
H -1.49 -1.54 3.61
C 2.24 1.44 -0.72
H 1.74 -1.58 0.71
C -0.25 -0.99 -1.02
H 2.49 2.09 0.12
H 2.72 -0.59 -1.34
O -0.76 -0.87 1.87
F 1.96 0.10 1.78
H -1.78 0.37 -1.69
H 1.03 0.58 -2.85
H -1.70 0.21 3.36
O -1.24 1.25 1.29
C -3.09 -1.01 2.35
H -0.95 -1.68 -0.55
C -0.86 -0.08 -2.08
C -4.19 -1.22 1.90
C 0.38 -0.01 -0.00
H -1.11 -0.60 -3.00
C 0.71 1.27 -0.83

Vibrational wavenumbers, cm⁻¹: 28, 40, 72, 87, 121, 157, 180, 203, 245, 282, 295, 325, 350, 368, 397, 432, 507, 547, 582, 593, 640, 675, 685, 746, 774, 807, 842, 864, 892, 912, 922, 938, 950, 958, 973, 1014, 1024, 1035, 1045, 1065, 1072, 1110, 1127, 1148, 1192, 1198, 1219, 1229, 1267, 1276, 1303, 1309, 1321, 1336, 1341, 1344, 1356, 1370, 1376, 1378, 1406, 1481, 1483, 1496, 1500, 1504, 1516, 1800, 2182, 3024, 3036, 3048, 3054, 3065, 3090, 3097, 3102, 3106, 3110, 3114, 3116, 3123, 3146, 3463
Zero-point energy: 6.813 eV
Entropy at 298.15 K (vibrations below 60 cm^-1 counted as 60): 489.5 J/(mol K)
Rotational constants (GHz): 1.045, 0.462, 0.377

**C#CCOC(=O)[C@@]12CCC[C@H]1CC[C@H]2F, C12H15FO2**

30
C#CCOC(=O)[C@@]12CCC[C@H]1CC[C@H]2F C12H15FO2
C 0.51 -1.74 2.53
H -0.94 -1.14 -2.54
H -2.28 1.77 -1.57
H -0.05 1.11 -2.16
F 1.23 2.68 1.11
H -1.21 2.82 0.89
H -2.20 0.92 -0.03
H -2.43 -3.91 1.79
C 1.07 -1.21 -1.62
C -0.86 2.65 -0.12
C -0.47 0.59 -1.28
H 2.22 0.66 -1.67
C -0.65 -2.58 2.24
H 1.36 -2.35 2.82
C -1.61 1.45 -0.77
H -0.96 -1.46 -0.81
C 0.65 0.73 -0.23
O 0.94 -1.03 1.36
C -1.59 -3.29 2.00
H -0.98 3.57 -0.69
O -0.66 0.47 1.79
C 0.63 2.25 -0.06
H 1.42 -1.31 -2.65
H 1.28 -2.14 -1.11
C 0.22 0.08 1.08
C 1.78 -0.01 -0.92
H 2.58 -0.33 -0.26
H 1.20 2.69 -0.88
H 0.28 -1.03 3.32
C -0.46 -0.89 -1.60

Vibrational wavenumbers, cm⁻¹: 23, 44, 70, 124, 143, 167, 184, 215, 239, 247, 289, 300, 362, 396, 425, 457, 497, 519, 556, 617, 628, 642, 686, 694, 761, 771, 796, 822, 883, 904, 944, 954, 956, 980, 993, 1022, 1028, 1042, 1061, 1085, 1097, 1129, 1148, 1162, 1198, 1213, 1229, 1248, 1267, 1280, 1291, 1307, 1311, 1320, 1326, 1337, 1344, 1376, 1400, 1411, 1417, 1482, 1484, 1491, 1505, 1511, 1522, 1788, 2183, 2976, 3046, 3054, 3058, 3071, 3073, 3081, 3090, 3104, 3122, 3124, 3142, 3143, 3147, 3462
Zero-point energy: 6.819 eV
Entropy at 298.15 K (vibrations below 60 cm^-1 counted as 60): 485.3 J/(mol K)
Rotational constants (GHz): 0.892, 0.511, 0.457

**C=CCC(=O)NCC=O, C6H9NO2**

18
C=CCC(=O)NCC=O C6H9NO2
C -0.96 0.91 -0.01
O 2.35 -0.68 1.67
H -0.82 0.83 -2.12
C 1.87 0.25 2.26
H 2.33 0.63 3.19
N 0.12 0.39 0.61
C -1.33 0.26 -1.34
H 0.86 2.03 1.69
H 0.26 -2.70 -2.25
O -1.57 1.86 0.44
C -0.96 -1.18 -1.45
H -1.54 -1.88 -0.85
H -2.40 0.42 -1.46
C 0.63 0.97 1.82
H 0.62 -0.99 -2.83
C 0.02 -1.65 -2.22
H -0.11 0.92 2.63
H 0.63 -0.39 0.22

Vibrational wavenumbers, cm⁻¹: 33, 55, 70, 121, 142, 220, 252, 273, 388, 435, 535, 570, 637, 703, 727, 744, 914, 926, 950, 966, 1005, 1025, 1095, 1125, 1180, 1241, 1248, 1271, 1306, 1330, 1380, 1413, 1454, 1476, 1486, 1551, 1691, 1739, 1784, 2969, 3024, 3048, 3054, 3116, 3143, 3158, 3239, 3605
Zero-point energy: 3.956 eV
Entropy at 298.15 K (vibrations below 60 cm^-1 counted as 60): 416.1 J/(mol K)
Rotational constants (GHz): 2.091, 1.125, 0.755

**C=C[C@@H](N/C=C\COC)C(=C)C, C10H17NO**

29
C=C[C@@H](N/C=C\COC)C(=C)C C10H17NO
H -3.57 -1.02 -1.75
H -2.87 -1.68 -0.26
H -0.97 -0.04 -2.92
H 0.94 -2.34 0.88
H 1.91 3.28 2.02
H -0.56 -1.66 -3.54
C 1.29 1.37 1.40
N -0.12 -0.17 0.12
O -1.61 -1.68 -1.82
H -2.22 -1.04 -3.69
C -1.17 0.70 -0.11
C -2.67 -1.03 -1.12
H 0.95 1.66 3.49
C 1.95 -1.99 0.77
H 2.16 2.89 0.23
C -2.35 0.36 -0.67
H -3.10 1.12 -0.77
H 3.26 -0.39 0.39
C 1.21 0.38 0.25
H 1.51 0.91 -0.66
C 1.81 2.58 1.20
C 0.77 0.91 2.73
H -0.99 1.72 0.21
H -0.17 -1.01 -0.44
C -1.33 -1.07 -3.05
H 1.26 -0.02 3.02
H 2.75 -2.70 0.92
C 2.23 -0.72 0.47
H -0.29 0.70 2.67

Vibrational wavenumbers, cm⁻¹: 31, 37, 64, 88, 96, 108, 143, 158, 179, 203, 238, 290, 339, 342, 404, 416, 470, 497, 563, 613, 654, 691, 735, 737, 799, 843, 904, 921, 944, 951, 966, 972, 994, 1022, 1028, 1045, 1069, 1079, 1127, 1166, 1188, 1200, 1225, 1278, 1314, 1318, 1323, 1330, 1357, 1386, 1413, 1425, 1454, 1454, 1472, 1482, 1493, 1496, 1500, 1505, 1520, 1687, 1703, 1707, 2957, 3003, 3011, 3040, 3065, 3066, 3105, 3132, 3138, 3140, 3152, 3166, 3172, 3205, 3229, 3245, 3539
Zero-point energy: 6.913 eV
Entropy at 298.15 K (vibrations below 60 cm^-1 counted as 60): 499.2 J/(mol K)
Rotational constants (GHz): 1.401, 0.543, 0.468

**CC(=O)N(CC#N)C(=O)O, C5H6N2O3**

16
CC(=O)N(CC#N)C(=O)O C5H6N2O3
H -1.99 -0.67 1.54
O -0.91 2.14 1.60
C 0.86 1.09 -0.09
C -0.34 -1.06 0.15
H 1.80 0.55 -0.08
O -1.24 -1.75 0.62
C 0.65 -1.64 -0.82
H 0.95 1.98 0.52
N 0.33 1.76 -2.57
H 1.64 -1.65 -0.38
N -0.20 0.27 0.49
H 0.69 -1.06 -1.74
C 0.56 1.49 -1.47
O -2.06 0.25 1.89
C -1.09 0.97 1.38
H 0.34 -2.65 -1.04

Vibrational wavenumbers, cm⁻¹: 53, 79, 116, 120, 189, 276, 307, 330, 397, 424, 482, 493, 592, 618, 690, 780, 795, 899, 903, 938, 999, 1068, 1093, 1201, 1247, 1309, 1371, 1404, 1436, 1465, 1486, 1500, 1520, 1725, 1859, 2300, 3057, 3103, 3132, 3157, 3181, 3255
Zero-point energy: 3.183 eV
Entropy at 298.15 K (vibrations below 60 cm^-1 counted as 60): 406.5 J/(mol K)
Rotational constants (GHz): 1.685, 1.272, 0.817

**CC(C)(C)[C@@H](Br)CS(C)(=O)=O, C7H15BrO2S**

26
CC(C)(C)[C@@H](Br)CS(C)(=O)=O C7H15BrO2S
H 2.14 1.60 2.32
H -1.26 -0.93 -3.54
H -0.78 0.74 2.32
H -2.87 -0.16 -3.54
H 0.91 2.46 1.40
H 0.01 -1.49 -1.23
C 2.00 -0.79 0.93
H -0.66 1.21 -0.03
H 2.60 -0.83 1.84
C 0.95 0.31 1.07
H 1.54 -1.77 0.79
C 0.02 0.00 2.25
C 1.64 1.65 1.36
C 0.08 0.44 -0.19
H -0.90 -1.43 0.28
C -0.61 -0.85 -0.60
S -2.20 -0.66 -1.40
H 2.38 1.89 0.60
H 2.67 -0.59 0.09
H -1.42 0.79 -3.09
Br 1.12 1.09 -1.74
H -0.43 -0.99 2.18
H 0.60 0.03 3.17
C -1.89 -0.18 -3.07
O -2.79 -1.97 -1.42
O -2.88 0.43 -0.74

Vibrational wavenumbers, cm⁻¹: 20, 54, 69, 130, 164, 199, 210, 218, 237, 251, 263, 296, 299, 341, 355, 382, 407, 458, 479, 501, 527, 645, 710, 766, 798, 896, 935, 954, 957, 967, 978, 990, 1040, 1047, 1095, 1158, 1174, 1205, 1249, 1270, 1277, 1309, 1357, 1358, 1388, 1407, 1408, 1436, 1438, 1458, 1460, 1487, 1492, 1495, 1512, 1518, 1527, 3034, 3035, 3039, 3065, 3072, 3106, 3108, 3109, 3116, 3118, 3119, 3133, 3136, 3168, 3191
Zero-point energy: 5.925 eV
Entropy at 298.15 K (vibrations below 60 cm^-1 counted as 60): 487.9 J/(mol K)
Rotational constants (GHz): 0.935, 0.517, 0.390